Computed enthalpies of isomers (gas phase, 298.15 K)

C9H10FNO (±0.2 kcal/mol)

{"isomer": "C=C[C@H](F)N/C=C\\c1ccco1", "delta_h_relative_to_the_lowest_isomer_listed_kcal_per_mol": 0.0}
{"isomer": "C=C[C@H](F)N/C=C/c1ccco1", "delta_h_relative_to_the_lowest_isomer_listed_kcal_per_mol": 2.1}

C8H10O3S (±0.2 kcal/mol)

{"isomer": "CS(=O)(=O)[C@H]1C[C@@H]1c1ccco1", "delta_h_relative_to_the_lowest_isomer_listed_kcal_per_mol": 0.0}
{"isomer": "CS(=O)(=O)[C@H]1C[C@H]1c1ccco1", "delta_h_relative_to_the_lowest_isomer_listed_kcal_per_mol": 2.4}

C2H5NO2 (±0.15 kcal/mol)

{"isomer": "CO/C=N/O", "delta_h_relative_to_the_lowest_isomer_listed_kcal_per_mol": 0.0}
{"isomer": "CO/C=N\\O", "delta_h_relative_to_the_lowest_isomer_listed_kcal_per_mol": 2.7}

C12H11N3O5S (±0.3 kcal/mol)

{"isomer": "CS(=O)(=O)c1cncc(C#N)c1OCCC#C/C(O)=N/O", "delta_h_relative_to_the_lowest_isomer_listed_kcal_per_mol": 0.0}
{"isomer": "CS(=O)(=O)c1cncc(C#N)c1OCCC#C/C(O)=N\\O", "delta_h_relative_to_the_lowest_isomer_listed_kcal_per_mol": 2.2}

C8H15NO (±0.2 kcal/mol)

{"isomer": "C=C[C@H](N)OC/C=C/CC", "delta_h_relative_to_the_lowest_isomer_listed_kcal_per_mol": 0.0}
{"isomer": "C=C[C@H](N)OC/C=C\\CC", "delta_h_relative_to_the_lowest_isomer_listed_kcal_per_mol": 1.1}

C9H17OP (±0.2 kcal/mol)

{"isomer": "COC[C@H]1C[C@@H]1/C=C/P(C)C", "delta_h_relative_to_the_lowest_isomer_listed_kcal_per_mol": 0.0}
{"isomer": "COC[C@H]1C[C@@H]1/C=C\\P(C)C", "delta_h_relative_to_the_lowest_isomer_listed_kcal_per_mol": 0.2}
{"isomer": "COC[C@H]1C[C@H]1/C=C/P(C)C", "delta_h_relative_to_the_lowest_isomer_listed_kcal_per_mol": 1.5}
{"isomer": "COC[C@H]1C[C@H]1/C=C\\P(C)C", "delta_h_relative_to_the_lowest_isomer_listed_kcal_per_mol": 2.6}